## Calculated bonds broken and formed (isolated molecules, 298.15 K, bond dissociation enthalpies in kJ/mol, machine-learned potential, ±3 kJ/mol)

O=[N+]([O-])c1cccc(OCc2ccccc2)c1 + Cl -> Clc1ccccc1 + COc1cccc([N+](=O)[O-])c1: ΔH 38 kJ/mol
  broken: C-C in O=[N+]([O-])c1cccc(OCc2ccccc2)c1 424, Cl-H in Cl 431
  formed: C-Cl in Clc1ccccc1 405, C-H in COc1cccc([N+](=O)[O-])c1 412